## Isomers (calculated, gas phase, 298.15 K)

### C17H19F2N3O2 (±0.3 kcal/mol)

isomer: relative enthalpy (kcal/mol)
O[C@H]1NCC[C@@H]1Oc1ncc2ccc3c(c2n1)CCC[C@@H]3C(F)F: 0.0
O[C@H]1NCC[C@@H]1Oc1ncc2ccc3c(c2n1)CCC[C@H]3C(F)F: 0.9
O[C@H]1NCC[C@H]1Oc1ncc2ccc3c(c2n1)CCC[C@@H]3C(F)F: 2.7
O[C@H]1NCC[C@H]1Oc1ncc2ccc3c(c2n1)CCC[C@H]3C(F)F: 3.1

### C20H25N3O (±1 kcal/mol)

O=C(N[C@H]1CC[C@H]2CCNCCC[C@@H]21)c1cnc2ccccc2c1: 0.0
O=C(CC1CCCCC1)c1cc2nccnc2c2c1CCCCN2: 3.1

### C10H12O2 (±0.2 kcal/mol)

Cc1ccc(/C=C/COO)cc1: 0.0
Cc1ccc(/C=C\COO)cc1: 2.3

### C12H13Cl2NO2S (±0.3 kcal/mol)

CC(=O)c1nsc2c1[C@]1(Cl)[C@@H](Cl)CC[C@@H](O)[C@@H]1C2: 0.0
CC(=O)c1nsc2c1[C@]1(Cl)[C@@H](Cl)CC[C@H](O)[C@@H]1C2: 2.2
CC(=O)c1nsc2c1[C@]1(Cl)[C@@H](C2)[C@H](O)CC[C@H]1Cl: 6.1
CC(=O)c1nsc2c1[C@]1(Cl)[C@@H](C2)[C@@H](O)CC[C@H]1Cl: 7.3

### C7H16N2O3S (±0.6 kcal/mol)

CN[C@@H]1CC[C@@](O)(S(N)(=O)=O)CC1: 0.0
CC(C)[C@]1(O)CCN[C@H]1S(N)(=O)=O: 1.3
CCO[C@]1(S(N)(=O)=O)CCCNC1: 11.2
CS(=O)(=O)[C@H](O)N1CCCCNC1: 21.8
CN[C@]1(CN)O[C@@H](SC)O[C@@H]1OC: 23.9

### C8H9F3O3 (±0.2 kcal/mol)

C=C[C@H](O/C=C/C(F)(F)F)OC(C)=O: 0.0
C=C[C@H](O/C=C\C(F)(F)F)OC(C)=O: 1.6

### C13H24N2Si (±0.3 kcal/mol)

Cn1ccc2c1[C@H]([Si](C)(C)C)[C@@H](CN)CC2: 0.0
Cn1ccc2c1[C@H]([Si](C)(C)C)[C@H](CN)CC2: 2.3

### C9H13PS (±0.5 kcal/mol)

CSc1ccc(P(C)C)cc1: 0.0
C/C(=C\P(C)C)c1cccs1: 10.6